## Acidities, calculated (gas phase, 298.15 K, ±0.5 kcal/mol)

### CC(=O)C1CCN(C(F)(F)F)C1

ion formed: atom | deprotonation enthalpy (kcal/mol)
- [CH2-]C(=O)C1CCN(C(F)(F)F)C1: C | 356.8
- CC(=O)[C-]1CCN(C(F)(F)F)C1: C | 357.0

### CC(=O)C1CCN(C(N)=O)C1

- [CH2-]C(=O)C1CCN(C(N)=O)C1: C | 356.0
- CC(=O)[C-]1CCN(C(N)=O)C1: C | 356.9
- CC(=O)C1CCN(C([NH-])=O)C1: N | 357.3